**Proton affinities (computed, isolated molecules, 298.15 K, machine-learned potential, ±1.8 kJ/mol)**

**CCC(Br)S(C)(=O)=O**

ion formed: atom, proton affinity (kJ/mol)
CCC(Br)S(C)(=O)=[OH+]: O, 802.4

**CCC(Br)SC**

CCC(Br)[SH+]C: S, 818.5